**Bond lengths and angles, computed (isolated molecules, atoms numbered as in the SMILES, hydrogens last)**

Clc1nc(/C=N\c2nnsn2)no1:

bond: length (Å)
Cl1-C2: 1.679
C2:N3: 1.289
N3:C4: 1.376
C4-C5: 1.469
C5=N6: 1.270
N6-C7: 1.396
C7:N8: 1.372
N8:N9: 1.293
N9:S10: 1.652
S10:N11: 1.618
C4:N12: 1.309
N12:O13: 1.393
O13:C2: 1.336
N11:C7: 1.312

angle: value (degrees)
Cl1-C2-N3: 127.8
Cl1-C2-O13: 117.1
N3-C2-O13: 115.1
C2-N3-C4: 100.9
N3-C4-C5: 126.2
N3-C4-N12: 114.9
C5-C4-N12: 118.9
C4-C5-N6: 127.3
C5-N6-C7: 120.2
N6-C7-N8: 119.3
N6-C7-N11: 122.3
N8-C7-N11: 118.2
C7-N8-N9: 110.5
N8-N9-S10: 109.3

Clc1nc(CCC[C@H]2C[C@@H]3CC[C@@H]3C2)cc2[nH]cnc12:

bond: length (Å)
Cl1-C2: 1.724
C2:N3: 1.310
N3:C4: 1.356
C4-C5: 1.502
C5-C6: 1.531
C6-C7: 1.529
C7-C8: 1.524
C8-C9: 1.534
C9-C10: 1.527
C10-C11: 1.549
C11-C12: 1.548
C12-C13: 1.549
C13-C14: 1.523
C4:C15: 1.386
C15:C16: 1.393
C16:N17: 1.372
N17:C18: 1.375
C18:N19: 1.303
N19:C20: 1.383
C20:C2: 1.397
C14-C8: 1.533
C20:C16: 1.400
C13-C10: 1.566

angle: value (degrees)
Cl1-C2-N3: 118.0
Cl1-C2-C20: 119.4
N3-C2-C20: 122.6
C2-N3-C4: 119.7
N3-C4-C5: 115.1
N3-C4-C15: 123.3
C5-C4-C15: 121.6
C4-C5-C6: 113.9
C5-C6-C7: 114.9
C6-C7-C8: 116.2
C7-C8-C9: 114.9
C7-C8-C14: 113.1
C9-C8-C14: 102.6
C8-C9-C10: 104.7